Geometry (computed, isolated molecules, Å, at the energy minimum):

27
C10H14FNS
S -0.569 0.277 -3.302
C 1.412 -0.673 0.926
H 2.127 -0.548 0.126
H 2.842 -1.604 2.256
H -2.616 -0.613 -4.070
C -0.098 1.951 -0.452
F 1.301 -1.983 4.290
H 1.286 0.178 -1.872
H -1.768 -1.797 -3.061
H 1.632 2.040 0.638
H -2.660 -0.450 -2.311
C 0.908 -1.412 3.138
C 0.261 -0.175 -1.764
N 1.331 2.222 -0.311
C 0.096 -0.238 0.756
H -1.824 -0.084 1.699
C -0.366 0.442 -0.512
H -1.093 -1.134 3.832
C -2.043 -0.748 -3.156
C 1.827 -1.263 2.117
H 1.524 3.195 -0.499
C -0.404 -0.996 3.012
H -0.436 2.392 -1.389
H -0.702 2.379 0.356
H -1.450 0.316 -0.568
H 0.280 -1.264 -1.692
C -0.798 -0.410 1.814
SMILES: CSC[C@H](CN)c1ccc(F)cc1

27
C11H13NO2
H 2.794 1.226 -1.154
C 2.291 0.289 -0.923
C 1.170 0.037 -1.898
H -1.161 1.956 1.361
C -1.286 -0.003 0.499
C -2.216 0.401 -0.616
H -1.416 1.882 -2.579
H -2.360 1.485 -0.606
H -1.199 -2.049 -0.134
H 1.543 -0.046 -2.924
C 0.414 -0.787 2.565
H -3.187 -0.074 -0.472
C 1.293 -1.188 3.624
C -0.920 0.912 -2.515
C -0.017 -1.725 1.623
C -0.866 -1.330 0.601
H -0.732 0.506 -3.512
N 2.005 -1.511 4.480
H 1.902 0.345 0.092
C -0.852 0.922 1.443
H 0.644 -0.888 -1.651
H 0.332 1.258 3.208
H 3.021 -0.519 -0.971
O 0.265 1.136 -1.824
H 0.315 -2.751 1.700
C -0.008 0.539 2.477
O -1.766 -0.022 -1.894
SMILES: CCOCOCc1ccc(C#N)cc1